Reaction thermochemistry (calculated, gas phase, 298.15 K, ±0.02 eV)

reaction: heat of reaction (eV)
OCc1nnsn1 -> O=Cc1nnsn1 + [H][H]: 0.939
OCc1nnsn1 + ClCl -> OC(Cl)c1nnsn1 + Cl: -1.340